Heats of reaction, calculated (isolated molecules, 298.15 K, ±2 kJ/mol)

| reaction | type | ΔH (kJ/mol) |
| --- | --- | --- |
| C=CCC(C)=NO + hydrogen, [H][H] = CCCC(C)=NO | hydrogenation of the C=C bond | -126.6 |
| C=CCC(C)=NO + hydrogen chloride, Cl = CC(CCCCl)=NO | addition of hydrogen chloride to the C=C bond | -62.4 |
| C=CCC(CBr)=NO + hydrogen chloride, Cl = ON=C(CBr)CCCCl | addition of hydrogen chloride to the C=C bond | -62.3 |
| C=CCC(CBr)=NO + hydrogen chloride, Cl = CC(Cl)CC(CBr)=NO | addition of hydrogen chloride to the C=C bond | -74.1 |
| C=CCC(CCC)=NO + chlorine, ClCl = C=CC(Cl)C(CCC)=NO + hydrogen chloride, Cl | chlorination of a saturated carbon | -119.0 |
| C=CCC(CCC)=NO + methane, C = C=CCC(CC)=NO + ethane, CC | exchange of groups with methane | 12.9 |
| C=CCC(CCO)=NO + hydrogen bromide, Br = OCCC(CCCBr)=NO | addition of hydrogen bromide to the C=C bond | -73.4 |
| C=CCC(CCO)=NO + methane, C = 1-butene, C=CCC + OCCC=NO | exchange of groups with methane | 29.9 |
| C=CCC(CO)=NO + water, O = OCCCC(CO)=NO | addition of water to the C=C bond | -38.3 |
| C=CCC(CO)=NO + hydrogen, [H][H] = C=CCC(CO)NO | hydrogenation of the C=N bond | -59.7 |
| CC#CCC=NO + methane, C = C=NO + CC#CCC | exchange of groups with methane | 25.2 |
| CC#CCC=NO + chlorine, ClCl = ON=CCC#CCCl + hydrogen chloride, Cl | chlorination of a saturated carbon | -98.8 |
| CC(=NO)C(=O)O + chlorine, ClCl = O=C(O)C(CCl)=NO + hydrogen chloride, Cl | chlorination of a saturated carbon | -96.2 |
| CC(=NO)C(=O)O + methane, C = ethane, CC + O=C(O)C=NO | exchange of groups with methane | 40.6 |
| CC(=NO)C(C)C + methane, C = CC(C)=NO + propane, CCC | exchange of groups with methane | 14.6 |
| CC(=NO)C(C)C + chlorine, ClCl = CC(=NO)C(C)CCl + hydrogen chloride, Cl | chlorination of a saturated carbon | -117.1 |
| CC(=NO)C(F)F + chlorine, ClCl = CC(=NO)C(F)(F)Cl + hydrogen chloride, Cl | chlorination of a saturated carbon | -111.2 |
| CC(=NO)C(F)F + chlorine, ClCl = ON=C(CCl)C(F)F + hydrogen chloride, Cl | chlorination of a saturated carbon | -86.4 |
| CC(=NO)C1CC1 + hydrogen, [H][H] = CCCC(C)=NO | opening of the three-membered ring with hydrogen | -150.0 |
| CC(=NO)C1CC1 + chlorine, ClCl = CC(=NO)C1(Cl)CC1 + hydrogen chloride, Cl | chlorination of a saturated carbon | -117.2 |
| CC(=NO)C1CCC1 + chlorine, ClCl = CC(=NO)C1CC(Cl)C1 + hydrogen chloride, Cl | chlorination of a saturated carbon | -134.3 |
| CC(=NO)C1CCC1 + chlorine, ClCl = ON=C(CCl)C1CCC1 + hydrogen chloride, Cl | chlorination of a saturated carbon | -108.0 |
| CC(=NO)P(C)C + methane, C = ethane, CC + CP(C)C=NO | exchange of groups with methane | 32.3 |
| CC(=NO)P(C)C + hydrogen, [H][H] = CC(NO)P(C)C | hydrogenation of the C=N bond | -47.5 |